# Vibrations (computed, isolated molecules, harmonic)

## CN(C)/C=N/C[SiH3], C4H12N2Si

Harmonic vibrations (cm^-1): 48, 84, 122, 144, 171, 224, 232, 283, 358, 381, 456, 520, 550, 652, 760, 865, 909, 941, 962, 967, 981, 1056, 1088, 1126, 1132, 1176, 1219, 1257, 1295, 1396, 1427, 1446, 1464, 1473, 1489, 1496, 1515, 1537, 1709, 2234, 2248, 2263, 2958, 2994, 3005, 3032, 3059, 3085, 3097, 3131, 3158
Zero-point energy: 414 kJ/mol
Entropy at 298.15 K (vibrations below 60 cm^-1 counted as 60): 404.9 J/(mol K)
Rotational constants (GHz): 5.490, 0.860, 0.816

## C=C[C@@H]([SiH3])OC/C=C/c1cccs1, C10H14OSSi

Harmonic vibrations (cm^-1): 22, 27, 35, 77, 96, 102, 133, 149, 167, 240, 273, 307, 329, 339, 392, 476, 479, 545, 580, 590, 612, 640, 672, 694, 710, 766, 818, 825, 855, 872, 916, 924, 937, 943, 956, 962, 974, 985, 1010, 1027, 1062, 1086, 1100, 1126, 1142, 1224, 1233, 1251, 1286, 1309, 1316, 1328, 1339, 1380, 1406, 1456, 1475, 1496, 1563, 1679, 1699, 2253, 2260, 2266, 2992, 3022, 3096, 3138, 3140, 3148, 3148, 3208, 3227, 3234, 3255
Zero-point energy: 549 kJ/mol
Entropy at 298.15 K (vibrations below 60 cm^-1 counted as 60): 513.0 J/(mol K)
Rotational constants (GHz): 1.177, 0.259, 0.247

## C=C[C@@H]([SiH3])OC/C=C\c1cccs1, C10H14OSSi

Harmonic vibrations (cm^-1): 3, 25, 39, 85, 103, 113, 152, 180, 188, 228, 260, 270, 342, 375, 445, 502, 528, 562, 585, 591, 612, 648, 656, 710, 754, 763, 783, 828, 854, 871, 918, 922, 933, 938, 955, 962, 974, 991, 1006, 1020, 1057, 1065, 1090, 1095, 1134, 1142, 1206, 1240, 1282, 1308, 1314, 1356, 1377, 1392, 1439, 1442, 1480, 1503, 1569, 1680, 1685, 2247, 2258, 2272, 2978, 3054, 3106, 3148, 3149, 3158, 3170, 3215, 3229, 3247, 3257
Zero-point energy: 550 kJ/mol
Entropy at 298.15 K (vibrations below 60 cm^-1 counted as 60): 505.2 J/(mol K)
Rotational constants (GHz): 1.029, 0.323, 0.310

## O=[N+]([O-])[C@@H]1C[C@H](Br)CO1, C4H6BrNO3

Harmonic vibrations (cm^-1): 37, 49, 170, 214, 261, 294, 338, 437, 472, 692, 707, 747, 792, 866, 947, 951, 981, 1010, 1085, 1110, 1183, 1202, 1232, 1276, 1301, 1328, 1340, 1354, 1391, 1406, 1495, 1526, 1628, 3071, 3092, 3128, 3150, 3159, 3164
Zero-point energy: 291 kJ/mol
Entropy at 298.15 K (vibrations below 60 cm^-1 counted as 60): 391.2 J/(mol K)
Rotational constants (GHz): 2.642, 0.556, 0.528

## COCC(=O)OP(=O)(O)O, C3H7O6P

Harmonic vibrations (cm^-1): 43, 53, 84, 126, 139, 201, 251, 278, 291, 329, 361, 428, 433, 450, 479, 541, 583, 726, 812, 911, 924, 978, 984, 1046, 1069, 1127, 1177, 1184, 1214, 1249, 1321, 1362, 1415, 1463, 1488, 1501, 1519, 1807, 3008, 3014, 3089, 3102, 3158, 3706, 3853
Zero-point energy: 319 kJ/mol
Entropy at 298.15 K (vibrations below 60 cm^-1 counted as 60): 439.2 J/(mol K)
Rotational constants (GHz): 2.967, 0.583, 0.566

## CS(=O)(=O)[C@@H]1CCN[C@@H]2NCC[C@@H]2[C@@H]1C(=O)N[C@@H]1CCCSCC1, C16H29N3O3S2

Harmonic vibrations (cm^-1): 14, 30, 42, 44, 52, 58, 71, 99, 123, 130, 157, 179, 184, 200, 207, 213, 242, 255, 260, 266, 274, 310, 320, 330, 346, 365, 394, 401, 419, 436, 455, 469, 495, 528, 546, 578, 587, 622, 641, 653, 684, 711, 724, 740, 767, 769, 789, 807, 822, 831, 861, 889, 900, 908, 913, 925, 930, 944, 959, 968, 977, 981, 992, 998, 1001, 1023, 1039, 1068, 1085, 1092, 1107, 1128, 1131, 1141, 1162, 1166, 1178, 1191, 1195, 1204, 1214, 1223, 1236, 1237, 1243, 1256, 1261, 1289, 1299, 1306, 1319, 1323, 1327, 1328, 1340, 1344, 1352, 1358, 1362, 1369, 1373, 1381, 1384, 1390, 1403, 1405, 1408, 1409, 1443, 1455, 1461, 1462, 1481, 1482, 1483, 1486, 1493, 1498, 1500, 1502, 1522, 1551, 1566, 1718, 2992, 3009, 3021, 3027, 3028, 3030, 3033, 3038, 3040, 3041, 3054, 3055, 3061, 3062, 3067, 3074, 3076, 3082, 3090, 3096, 3101, 3102, 3108, 3113, 3167, 3176, 3471, 3563, 3587
Zero-point energy: 1210 kJ/mol
Entropy at 298.15 K (vibrations below 60 cm^-1 counted as 60): 680.2 J/(mol K)
Rotational constants (GHz): 0.287, 0.149, 0.113